Computed vibrations (gas phase, harmonic):

**CCc1onnc1[C@](C)(C(C)=O)n1ncc(CO)n1, C11H15N5O3**

Vibrational wavenumbers, cm⁻¹: 21, 28, 40, 60, 63, 91, 97, 137, 150, 157, 167, 190, 220, 251, 259, 274, 295, 305, 318, 334, 350, 394, 411, 460, 469, 516, 587, 618, 656, 676, 680, 695, 708, 752, 777, 795, 830, 860, 872, 962, 980, 990, 999, 1012, 1023, 1040, 1072, 1078, 1097, 1115, 1121, 1128, 1188, 1200, 1219, 1233, 1259, 1311, 1327, 1339, 1347, 1363, 1391, 1396, 1406, 1419, 1420, 1426, 1442, 1462, 1474, 1481, 1493, 1494, 1500, 1507, 1509, 1520, 1560, 1655, 1785, 3047, 3048, 3053, 3063, 3070, 3120, 3120, 3121, 3135, 3145, 3159, 3170, 3170, 3274, 3834
Zero-point energy: 168.5 kcal/mol
Entropy at 298.15 K (vibrations below 60 cm^-1 counted as 60): 589.6 J/(mol K)
Rotational constants (GHz): 0.507, 0.301, 0.269

**CCc1snc(Cl)c1/C=N/O, C6H7ClN2OS**

Vibrational wavenumbers, cm⁻¹: 55, 87, 115, 131, 138, 192, 223, 254, 310, 322, 374, 401, 420, 440, 478, 586, 623, 704, 724, 788, 841, 896, 965, 968, 992, 1021, 1090, 1167, 1222, 1288, 1306, 1340, 1362, 1410, 1430, 1460, 1486, 1504, 1514, 1579, 1669, 3046, 3051, 3104, 3126, 3139, 3144, 3842
Zero-point energy: 80.5 kcal/mol
Entropy at 298.15 K (vibrations below 60 cm^-1 counted as 60): 442.9 J/(mol K)
Rotational constants (GHz): 0.910, 0.759, 0.431

**CCc1snc(Cl)c1/C=N\O, C6H7ClN2OS**

Vibrational wavenumbers, cm⁻¹: 70, 80, 90, 156, 180, 209, 220, 264, 310, 344, 396, 419, 445, 509, 562, 572, 638, 692, 769, 797, 841, 893, 911, 944, 974, 1005, 1094, 1152, 1211, 1303, 1317, 1346, 1376, 1407, 1417, 1435, 1484, 1507, 1513, 1573, 1698, 3048, 3049, 3108, 3127, 3136, 3186, 3835
Zero-point energy: 80.9 kcal/mol
Entropy at 298.15 K (vibrations below 60 cm^-1 counted as 60): 436.0 J/(mol K)
Rotational constants (GHz): 1.066, 0.744, 0.488

**CCc1snnc1Nc1nnno1, C5H6N6OS**

Vibrational wavenumbers, cm⁻¹: 44, 59, 72, 120, 148, 195, 239, 276, 301, 340, 369, 408, 488, 552, 587, 608, 663, 666, 696, 752, 766, 784, 838, 872, 981, 987, 1003, 1036, 1093, 1127, 1158, 1191, 1290, 1297, 1320, 1362, 1391, 1420, 1453, 1490, 1506, 1511, 1558, 1587, 1647, 3049, 3063, 3110, 3131, 3133, 3614
Zero-point energy: 82.0 kcal/mol
Entropy at 298.15 K (vibrations below 60 cm^-1 counted as 60): 448.5 J/(mol K)
Rotational constants (GHz): 1.468, 0.467, 0.402

**CCc1snnc1[N+](=O)[O-], C4H5N3O2S**

Vibrational wavenumbers, cm⁻¹: 28, 99, 134, 179, 208, 244, 320, 352, 402, 510, 557, 592, 635, 671, 762, 783, 814, 851, 948, 982, 1088, 1134, 1190, 1278, 1315, 1332, 1362, 1399, 1414, 1491, 1504, 1513, 1535, 1607, 3050, 3067, 3120, 3135, 3146
Zero-point energy: 64.0 kcal/mol
Entropy at 298.15 K (vibrations below 60 cm^-1 counted as 60): 398.3 J/(mol K)
Rotational constants (GHz): 1.531, 1.206, 0.712